## Reaction thermochemistry, calculated (isolated molecules, 298.15 K, ±3 kJ/mol)

reaction                                               type                                heat of reaction (kJ/mol)
C[Si](C)(C)c1nnno1 + ClCl → C[Si](C)(CCl)c1nnno1 + Cl  chlorination of a saturated carbon  -103.4